Calculated positions (Å) and forces (eV/Å, ±0.009), one bond to hydrogen stretched or pressed. Atoms in the order of the SMILES, hydrogens last

| molecule | bond | relaxed length (Å) | length (Å) | force on H, away from its neighbour (eV/Å) | energy above the relaxed shape (eV) |
| --- | --- | --- | --- | --- | --- |
| CS/C=C\[C@H]1C[C@@H]1S(C)(=O)=O | C6–H19 | 1.081 | 0.994 | 3.891 | 0.154 |

**CS/C=C\[C@H]1C[C@@H]1S(C)(=O)=O**

| atom | x (Å) | y (Å) | z (Å) | Fx (eV/Å) | Fy (eV/Å) | Fz (eV/Å) |
| --- | --- | --- | --- | --- | --- | --- |
| C1 | -3.241 | -0.919 | 2.275 | -0.005 | -0.029 | -0.030 |
| S2 | -1.841 | -0.899 | 1.141 | -0.002 | 0.004 | 0.010 |
| C3 | -1.784 | 0.811 | 0.778 | -0.006 | 0.006 | -0.002 |
| C4 | -0.999 | 1.339 | -0.170 | 0.004 | 0.034 | -0.012 |
| C5 | -0.118 | 0.538 | -1.037 | 0.011 | -0.075 | 0.002 |
| C6 | 0.574 | 1.150 | -2.216 | 0.551 | -3.672 | 0.627 |
| C7 | 1.373 | 0.808 | -0.994 | -0.036 | -0.075 | -0.022 |
| S8 | 2.454 | -0.568 | -1.090 | -0.076 | -0.008 | -0.009 |
| C9 | 2.349 | -1.270 | 0.525 | 0.027 | -0.015 | 0.007 |
| O10 | 1.885 | -1.503 | -2.019 | 0.010 | 0.006 | 0.009 |
| O11 | 3.790 | -0.087 | -1.280 | 0.053 | 0.016 | -0.008 |
| H12 | -3.032 | -0.315 | 3.153 | 0.002 | 0.017 | 0.020 |
| H13 | -4.142 | -0.570 | 1.778 | 0.000 | 0.002 | 0.000 |
| H14 | -3.381 | -1.953 | 2.579 | 0.007 | 0.007 | 0.002 |
| H15 | -2.414 | 1.444 | 1.390 | 0.009 | -0.006 | -0.004 |
| H16 | -0.997 | 2.415 | -0.300 | -0.003 | -0.012 | 0.013 |
| H17 | -0.381 | -0.507 | -1.153 | 0.014 | 0.017 | 0.013 |
| H18 | 0.715 | 0.523 | -3.083 | 0.003 | -0.047 | 0.041 |
| H19 | 0.435 | 2.119 | -2.389 | -0.549 | 3.794 | -0.666 |
| H20 | 1.743 | 1.603 | -0.364 | 0.009 | 0.028 | 0.011 |
| H21 | 1.322 | -1.561 | 0.726 | -0.015 | -0.004 | -0.002 |
| H22 | 3.002 | -2.140 | 0.517 | -0.010 | 0.012 | 0.003 |
| H23 | 2.701 | -0.541 | 1.249 | -0.001 | -0.001 | 0.000 |